## Conformers (computed, isolated molecules, atoms numbered as in the SMILES, hydrogens last, ±0.004 eV)

### C=C(C)C[C@H](O)CF

conformer: shape | relative energy (eV)
1: C1-C2-C4-C5 101°; C2-C4-C5-O6 -61°; C4-C5-O6-H17 40°; C4-C5-C7-F8 -64° | 0.000
2: C1-C2-C4-C5 -115°; C2-C4-C5-O6 -176°; C4-C5-O6-H17 -174°; C4-C5-C7-F8 178° | 0.010
3: C1-C2-C4-C5 -111°; C2-C4-C5-O6 -172°; C4-C5-O6-H17 -69°; C4-C5-C7-F8 63° | 0.031
4: C1-C2-C4-C5 111°; C2-C4-C5-O6 72°; C4-C5-O6-H17 -176°; C4-C5-C7-F8 -178° | 0.032
5: C1-C2-C4-C5 -112°; C2-C4-C5-O6 -74°; C4-C5-O6-H17 -172°; C4-C5-C7-F8 176° | 0.037

### C=C(C)C[C@H](O)Cl

1: C1-C2-C4-C5 -86°; C2-C4-C5-O6 54°; C4-C5-O6-H16 -44° | 0.000
2: C1-C2-C4-C5 -126°; C2-C4-C5-O6 -180°; C4-C5-O6-H16 180° | 0.042
3: C1-C2-C4-C5 124°; C2-C4-C5-O6 -53°; C4-C5-O6-H16 -44° | 0.043
4: C1-C2-C4-C5 2°; C2-C4-C5-O6 -71°; C4-C5-O6-H16 180° | 0.076
5: C1-C2-C4-C5 2°; C2-C4-C5-O6 -169°; C4-C5-O6-H16 -179° | 0.077

### C=C(C)C[C@H](O)Oc1ccccc1

1: C1-C2-C4-C5 -93°; C2-C4-C5-O6 56°; C4-C5-O6-H22 -43°; C4-C5-O7-C8 -163°; C5-O7-C8-C9 165° | 0.000
2: C1-C2-C4-C5 123°; C2-C4-C5-O6 -50°; C4-C5-O6-H22 -41°; C4-C5-O7-C8 -162°; C5-O7-C8-C9 165° | 0.065
3: C1-C2-C4-C5 109°; C2-C4-C5-O6 -166°; C4-C5-O6-H22 -59°; C4-C5-O7-C8 -160°; C5-O7-C8-C9 164° | 0.077
4: C1-C2-C4-C5 -3°; C2-C4-C5-O6 -168°; C4-C5-O6-H22 -59°; C4-C5-O7-C8 -161°; C5-O7-C8-C9 -15° | 0.091
5: C1-C2-C4-C5 -100°; C2-C4-C5-O6 -64°; C4-C5-O6-H22 -61°; C4-C5-O7-C8 -162°; C5-O7-C8-C9 -13° | 0.095